Isomers (calculated, gas phase, 298.15 K)

**C5H14NO3P (±0.5 kcal/mol)**

| isomer | ΔH relative to the lowest isomer listed (kcal/mol) |
| --- | --- |
| NCCCCCP(=O)(O)O | 0.0 |
| COP(=O)(CCCN)OC | 28.7 |
| CO[P@@](C)(=O)OCN(C)C | 30.6 |
| COP(=O)(CN(C)C)OC | 42.2 |
| COP(OC)OCN(C)C | 68.4 |

**C5H10N2O2S (±0.2 kcal/mol)**

| isomer | ΔH relative to the lowest isomer listed (kcal/mol) |
| --- | --- |
| N[C@@H](C(=O)NCS)[C@H]1CO1 | 0.0 |
| N[C@@H](C(=O)NCS)[C@@H]1CO1 | 0.7 |

**C10H9Cl (±0.5 kcal/mol)**

| isomer | ΔH relative to the lowest isomer listed (kcal/mol) |
| --- | --- |
| Cl/C=C\C=C\c1ccccc1 | 0.0 |
| C=C/C=C/c1ccc(Cl)cc1 | 0.2 |
| C=Cc1cccc(/C=C/Cl)c1 | 3.4 |
| CC#Cc1cccc(CCl)c1 | 13.0 |
| Cc1ccc(C=C=CCl)cc1 | 15.6 |
| C#Cc1cccc(CCCl)c1 | 16.0 |
| C#CCCc1cccc(Cl)c1 | 18.5 |
| C#CCCc1ccc(Cl)cc1 | 18.7 |
| C#CC[C@@H](Cl)c1ccccc1 | 19.0 |
| C#CCc1cccc(CCl)c1 | 20.0 |
| C#C[C@@H](CCl)c1ccccc1 | 20.4 |
| ClCC#CCc1ccccc1 | 21.2 |

**C11H22N2S (±0.2 kcal/mol)**

| isomer | ΔH relative to the lowest isomer listed (kcal/mol) |
| --- | --- |
| C=C(N)[C@@H]1CCCCS[C@H](CCC)N1 | 0.0 |
| C=C(N)[C@@H]1CCCCS[C@@H](CCC)N1 | 0.2 |